# Conformers, computed (gas phase, atoms numbered as in the SMILES, hydrogens last, from a machine-learned potential, ±0.004 eV)

## CS(=O)(=O)c1nnc(O)[nH]1

conformer,shape,ΔE (eV)
1,C1-S2-C5-N6 -47°; N7-C8-O9-H14 -1°,0.000
2,C1-S2-C5-N6 1°; N7-C8-O9-H14 176°,0.299

## CC/C=C/C=N/Br

conformer,shape,ΔE (eV)
1,C1-C2-C3-C4 1°; C3-C4-C5-N6 -180°,0.000
2,C1-C2-C3-C4 -118°; C3-C4-C5-N6 -180°,0.004
3,C1-C2-C3-C4 0°; C3-C4-C5-N6 3°,0.136
4,C1-C2-C3-C4 119°; C3-C4-C5-N6 0°,0.137